Deprotonation enthalpies of CC(CC1CC1)CS(C)(=O)=O (calculated, isolated molecules, 298.15 K, ±0.5 kcal/mol):

| ion formed | atom | deprotonation enthalpy (kcal/mol) |
| --- | --- | --- |
| [CH2-]S(=O)(=O)CC(C)CC1CC1 | C | 365.5 |
| CC([CH-]S(C)(=O)=O)CC1CC1 | C | 366.7 |